# Computed enthalpies of isomers (gas phase, 298.15 K, ±3 kJ/mol)

## C12H17NS

isomer: relative enthalpy (kJ/mol)
- CN(C)[C@@H]1CCC=C[C@H]1c1cccs1: 120
- CS[C@@H]1CC[C@H](c2ccc(N)cc2)C1: 0

## C10H19N

- C1CC[C@@H]2CNCCC[C@H]2C1: 37
- CN[C@@H]1CC[C@@H]2CCC[C@@]21C: 33
- CN[C@@H]1CC[C@H]2CCC[C@@H]2C1: 30
- C1CC[C@@H]2CCCN[C@H]2CC1: 28
- C[C@@H]1CCC[C@@H]2CNCC[C@H]21: 0

## C11H12O3

- C#CCOCOCOc1ccccc1: 331
- OC[C@@H](Cc1ccco1)c1ccco1: 182
- O=CC[C@@H](C=O)COc1ccccc1: 142
- CC(=O)C[C@@H](C=O)Oc1ccccc1: 114
- C=CCOC(=O)OCc1ccccc1: 92
- COC(=O)[C@@H](C=O)Cc1ccccc1: 61
- CC(=O)O[C@@H](C=O)Cc1ccccc1: 43
- O=C(O)[C@@H]1C[C@@H](c2ccccc2)CO1: 26
- O=C(O)[C@@H]1CO[C@@H](c2ccccc2)C1: 24
- O=C[C@@H](CC(=O)O)Cc1ccccc1: 7
- O=CC[C@@H](Cc1ccccc1)C(=O)O: 6
- Cc1ccc([C@@H](CC=O)C(=O)O)cc1: 0